Computed conformers (gas phase, atoms numbered as in the SMILES, hydrogens last, machine-learned potential, ±0.004 eV)

CC(=O)c1cccc(NC(=O)CS(C)(=O)=O)c1:

| conformer | shape | ΔE (eV) |
| --- | --- | --- |
| 1 | C1-C2-C4-C5 179°; C7-C8-N9-C10 -170°; C8-N9-C10-O11 -3°; N9-C10-C12-S13 -52°; C10-C12-S13-C14 -56°; hydrogen bond N9-H···O16 2.03 Å | 0.000 |
| 2 | C1-C2-C4-C5 0°; C7-C8-N9-C10 -8°; C8-N9-C10-O11 2°; N9-C10-C12-S13 52°; C10-C12-S13-C14 56°; hydrogen bond N9-H···O15 2.03 Å | 0.010 |
| 3 | C1-C2-C4-C5 178°; C7-C8-N9-C10 9°; C8-N9-C10-O11 -2°; N9-C10-C12-S13 -53°; C10-C12-S13-C14 -56°; hydrogen bond N9-H···O16 2.03 Å | 0.023 |
| 4 | C1-C2-C4-C5 2°; C7-C8-N9-C10 177°; C8-N9-C10-O11 2°; N9-C10-C12-S13 54°; C10-C12-S13-C14 56°; hydrogen bond N9-H···O15 2.04 Å | 0.050 |

CC(C)(C)CC(=O)Nc1cccc(C(=O)O)c1:

| conformer | shape | ΔE (eV) |
| --- | --- | --- |
| 1 | C1-C2-C5-C6 176°; C2-C5-C6-O7 78°; C5-C6-N8-C9 175°; C6-N8-C9-C10 8°; C12-C13-C14-O15 -179° | 0.000 |
| 2 | C1-C2-C5-C6 178°; C2-C5-C6-O7 81°; C5-C6-N8-C9 175°; C6-N8-C9-C10 12°; C12-C13-C14-O15 -180° | 0.001 |
| 3 | C1-C2-C5-C6 55°; C2-C5-C6-O7 72°; C5-C6-N8-C9 178°; C6-N8-C9-C10 -6°; C12-C13-C14-O15 179° | 0.003 |
| 4 | C1-C2-C5-C6 177°; C2-C5-C6-O7 77°; C5-C6-N8-C9 177°; C6-N8-C9-C10 0°; C12-C13-C14-O15 0° | 0.015 |
| 5 | C1-C2-C5-C6 -61°; C2-C5-C6-O7 -81°; C5-C6-N8-C9 -175°; C6-N8-C9-C10 172°; C12-C13-C14-O15 0° | 0.040 |

CC(C)(C)CC(=O)Nc1cccc(C(C)(C)C)c1:

| conformer | shape | ΔE (eV) |
| --- | --- | --- |
| 1 | C1-C2-C5-C6 68°; C2-C5-C6-O7 -70°; C5-C6-N8-C9 -178°; C6-N8-C9-C10 -174°; C12-C13-C14-C15 -118° | 0.000 |
| 2 | C1-C2-C5-C6 -175°; C2-C5-C6-O7 -76°; C5-C6-N8-C9 -175°; C6-N8-C9-C10 -6°; C12-C13-C14-C15 -179° | 0.012 |
| 3 | C1-C2-C5-C6 176°; C2-C5-C6-O7 75°; C5-C6-N8-C9 176°; C6-N8-C9-C10 2°; C12-C13-C14-C15 180° | 0.012 |
| 4 | C1-C2-C5-C6 60°; C2-C5-C6-O7 -82°; C5-C6-N8-C9 -177°; C6-N8-C9-C10 -6°; C12-C13-C14-C15 0° | 0.019 |
| 5 | C1-C2-C5-C6 62°; C2-C5-C6-O7 -2°; C5-C6-N8-C9 179°; C6-N8-C9-C10 -1°; C12-C13-C14-C15 -60° | 0.055 |

CC(C)(C)CC(=O)Nc1cccc(C2CC2)c1:

| conformer | shape | ΔE (eV) |
| --- | --- | --- |
| 1 | C1-C2-C5-C6 175°; C2-C5-C6-O7 74°; C5-C6-N8-C9 175°; C6-N8-C9-C10 177°; C12-C13-C14-C15 -33° | 0.000 |
| 2 | C1-C2-C5-C6 -175°; C2-C5-C6-O7 -74°; C5-C6-N8-C9 -178°; C6-N8-C9-C10 3°; C12-C13-C14-C15 144° | 0.010 |
| 3 | C1-C2-C5-C6 -61°; C2-C5-C6-O7 0°; C5-C6-N8-C9 -180°; C6-N8-C9-C10 180°; C12-C13-C14-C15 -146° | 0.023 |
| 4 | C1-C2-C5-C6 -62°; C2-C5-C6-O7 -82°; C5-C6-N8-C9 -176°; C6-N8-C9-C10 -2°; C12-C13-C14-C15 -123° | 0.045 |
| 5 | C1-C2-C5-C6 -179°; C2-C5-C6-O7 -1°; C5-C6-N8-C9 180°; C6-N8-C9-C10 1°; C12-C13-C14-C15 -34° | 0.046 |

CC(C)(C)CC(=O)Nc1cccc(CN)c1:

| conformer | shape | ΔE (eV) |
| --- | --- | --- |
| 1 | C1-C2-C5-C6 -58°; C2-C5-C6-O7 -78°; C5-C6-N8-C9 -176°; C6-N8-C9-C10 -2°; C12-C13-C14-N15 -146° | 0.000 |
| 2 | C1-C2-C5-C6 -179°; C2-C5-C6-O7 -81°; C5-C6-N8-C9 -176°; C6-N8-C9-C10 -11°; C12-C13-C14-N15 145° | 0.002 |
| 3 | C1-C2-C5-C6 65°; C2-C5-C6-O7 -75°; C5-C6-N8-C9 -177°; C6-N8-C9-C10 -2°; C12-C13-C14-N15 -87° | 0.022 |
| 4 | C1-C2-C5-C6 -63°; C2-C5-C6-O7 80°; C5-C6-N8-C9 175°; C6-N8-C9-C10 11°; C12-C13-C14-N15 42° | 0.031 |
| 5 | C1-C2-C5-C6 -61°; C2-C5-C6-O7 -80°; C5-C6-N8-C9 -177°; C6-N8-C9-C10 -3°; C12-C13-C14-N15 178° | 0.046 |

CC(C)(C)CC(=O)Nc1cccc(CO)c1:

| conformer | shape | ΔE (eV) |
| --- | --- | --- |
| 1 | C1-C2-C5-C6 -176°; C2-C5-C6-O7 -80°; C5-C6-N8-C9 -175°; C6-N8-C9-C10 -10°; C12-C13-C14-O15 141° | 0.000 |
| 2 | C1-C2-C5-C6 67°; C2-C5-C6-O7 -74°; C5-C6-N8-C9 -178°; C6-N8-C9-C10 -178°; C12-C13-C14-O15 73° | 0.012 |
| 3 | C1-C2-C5-C6 66°; C2-C5-C6-O7 -74°; C5-C6-N8-C9 -178°; C6-N8-C9-C10 -176°; C12-C13-C14-O15 -116° | 0.033 |
| 4 | C1-C2-C5-C6 -58°; C2-C5-C6-O7 -79°; C5-C6-N8-C9 -174°; C6-N8-C9-C10 172°; C12-C13-C14-O15 -5° | 0.038 |
| 5 | C1-C2-C5-C6 62°; C2-C5-C6-O7 -3°; C5-C6-N8-C9 178°; C6-N8-C9-C10 -1°; C12-C13-C14-O15 141° | 0.042 |